# Vibrations, computed (isolated molecules, harmonic)

## N#Cc1ccc([C@@H]2N[C@@H]2CO)cc1, C10H10N2O

Frequencies (harmonic, cm-1): 36, 51, 83, 121, 133, 192, 238, 273, 348, 397, 410, 422, 478, 511, 545, 556, 593, 652, 690, 752, 810, 832, 856, 872, 909, 958, 976, 983, 1002, 1018, 1040, 1081, 1112, 1125, 1173, 1182, 1199, 1217, 1228, 1265, 1281, 1319, 1336, 1366, 1401, 1429, 1448, 1484, 1510, 1551, 1610, 1662, 2280, 3046, 3111, 3138, 3155, 3180, 3202, 3209, 3215, 3537, 3818
Zero-point energy: 482 kJ/mol
Entropy at 298.15 K (vibrations below 60 cm^-1 counted as 60): 447.6 J/(mol K)
Rotational constants (GHz): 1.982, 0.380, 0.360

## N#Cc1ccc([C@@H]2N[C@H]2CO)cc1, C10H10N2O

Frequencies (harmonic, cm-1): 47, 54, 74, 133, 146, 182, 207, 231, 278, 345, 373, 409, 484, 516, 554, 564, 612, 652, 719, 740, 814, 827, 857, 867, 896, 952, 977, 998, 1010, 1040, 1058, 1109, 1124, 1139, 1165, 1188, 1199, 1218, 1230, 1242, 1282, 1305, 1318, 1338, 1384, 1435, 1454, 1492, 1524, 1551, 1612, 1662, 2280, 3013, 3053, 3144, 3169, 3182, 3198, 3208, 3211, 3504, 3875
Zero-point energy: 481 kJ/mol
Entropy at 298.15 K (vibrations below 60 cm^-1 counted as 60): 451.8 J/(mol K)
Rotational constants (GHz): 3.124, 0.327, 0.310

## CP(C)[C@@H](Cl)CCc1ccc(C(F)(F)F)cc1, C12H15ClF3P

Frequencies (harmonic, cm-1): 4, 24, 28, 40, 60, 90, 126, 147, 189, 193, 198, 206, 210, 249, 271, 315, 332, 349, 370, 400, 408, 421, 461, 532, 584, 596, 617, 624, 646, 689, 735, 747, 756, 778, 811, 832, 838, 857, 874, 890, 917, 967, 974, 978, 992, 1021, 1038, 1091, 1099, 1128, 1176, 1176, 1198, 1206, 1207, 1233, 1237, 1311, 1317, 1330, 1335, 1344, 1359, 1371, 1389, 1450, 1464, 1469, 1475, 1476, 1482, 1496, 1560, 1629, 1668, 3031, 3034, 3036, 3052, 3070, 3087, 3108, 3125, 3126, 3130, 3131, 3174, 3185, 3208, 3211
Zero-point energy: 651 kJ/mol
Entropy at 298.15 K (vibrations below 60 cm^-1 counted as 60): 575.8 J/(mol K)
Rotational constants (GHz): 0.754, 0.154, 0.149

## CP(C)[C@@H]1CC[C@@H](O)[C@@H](Oc2nnns2)[C@@H]2CO[C@H]21, C11H18N3O3PS

Frequencies (harmonic, cm-1): 28, 39, 41, 57, 69, 121, 131, 153, 180, 187, 189, 209, 224, 231, 237, 262, 276, 297, 310, 317, 354, 374, 406, 458, 496, 531, 542, 586, 597, 656, 660, 690, 702, 726, 732, 755, 784, 827, 841, 874, 897, 908, 912, 935, 938, 967, 974, 981, 996, 1010, 1037, 1050, 1092, 1099, 1117, 1129, 1143, 1184, 1185, 1196, 1222, 1247, 1255, 1268, 1286, 1299, 1304, 1316, 1320, 1324, 1336, 1351, 1364, 1374, 1394, 1401, 1422, 1427, 1450, 1462, 1467, 1476, 1480, 1488, 1505, 1513, 1532, 2957, 3009, 3022, 3026, 3029, 3049, 3056, 3057, 3084, 3095, 3096, 3101, 3113, 3115, 3128, 3129, 3136, 3836
Zero-point energy: 779 kJ/mol
Entropy at 298.15 K (vibrations below 60 cm^-1 counted as 60): 592.6 J/(mol K)
Rotational constants (GHz): 0.727, 0.159, 0.139

## CP(C)[C@@H]1CC[C@@H](O)[C@H](Oc2nnns2)[C@H]2CO[C@@H]21, C11H18N3O3PS

Frequencies (harmonic, cm-1): 14, 39, 51, 60, 81, 117, 130, 170, 176, 194, 208, 213, 232, 235, 252, 263, 276, 293, 320, 345, 361, 389, 433, 454, 496, 518, 550, 574, 598, 624, 662, 664, 697, 703, 729, 750, 803, 831, 834, 880, 894, 911, 922, 939, 962, 970, 972, 998, 1016, 1033, 1052, 1058, 1101, 1103, 1119, 1123, 1161, 1171, 1186, 1190, 1227, 1248, 1269, 1277, 1281, 1311, 1314, 1324, 1329, 1335, 1341, 1349, 1356, 1364, 1378, 1399, 1403, 1445, 1458, 1467, 1472, 1476, 1488, 1496, 1500, 1516, 1525, 2982, 3000, 3008, 3019, 3022, 3026, 3026, 3050, 3062, 3087, 3091, 3099, 3109, 3110, 3123, 3130, 3148, 3708
Zero-point energy: 779 kJ/mol
Entropy at 298.15 K (vibrations below 60 cm^-1 counted as 60): 587.8 J/(mol K)
Rotational constants (GHz): 0.771, 0.151, 0.138

## C=C[C@@H]1CC[C@@H](C)C1, C8H14

Frequencies (harmonic, cm-1): 10, 87, 194, 243, 254, 314, 339, 394, 430, 548, 609, 684, 802, 836, 881, 921, 929, 938, 961, 986, 1008, 1022, 1042, 1081, 1102, 1130, 1176, 1228, 1234, 1268, 1292, 1308, 1316, 1324, 1327, 1353, 1359, 1392, 1415, 1465, 1492, 1495, 1503, 1506, 1510, 1692, 3012, 3023, 3027, 3032, 3038, 3049, 3089, 3091, 3101, 3103, 3106, 3124, 3144, 3234
Zero-point energy: 530 kJ/mol
Entropy at 298.15 K (vibrations below 60 cm^-1 counted as 60): 376.7 J/(mol K)
Rotational constants (GHz): 4.690, 1.171, 1.012